Computed bonds broken and formed (isolated molecules, 298.15 K, bond dissociation enthalpies in kcal/mol, machine-learned potential, ±0.6 kcal/mol)

Nc1c[nH]c2cc(Cc3ccccc3)ccc12 + hydrogen fluoride, F → Nc1c[nH]c2cc(F)ccc12 + toluene, Cc1ccccc1: ΔH 11.1 kcal/mol
  broken: C-C in Nc1c[nH]c2cc(Cc3ccccc3)ccc12 90.8, F-H in hydrogen fluoride, F 136.3
  formed: C-F in Nc1c[nH]c2cc(F)ccc12 126.5, C-H in toluene, Cc1ccccc1 89.5

Nc1c[nH]c2cc([N+](=O)[O-])ccc12 + chlorine, ClCl → O=[N+]([O-])c1ccc2c(Cl)c[nH]c2c1 + NCl: ΔH 2.0 kcal/mol
  broken: C-N in Nc1c[nH]c2cc([N+](=O)[O-])ccc12 107.2, Cl-Cl in chlorine, ClCl 57.8
  formed: C-Cl in O=[N+]([O-])c1ccc2c(Cl)c[nH]c2c1 101.7, N-Cl in NCl 61.3

Nc1ccc2c(C(F)(F)F)c[nH]c2c1 + hydrogen chloride, Cl → Nc1cc(Cl)c2c(C(F)(F)F)c[nH]c2c1 + hydrogen, [H][H]: ΔH 16.6 kcal/mol
  broken: C-H in Nc1ccc2c(C(F)(F)F)c[nH]c2c1 114.0, Cl-H in hydrogen chloride, Cl 103.0
  formed: C-Cl in Nc1cc(Cl)c2c(C(F)(F)F)c[nH]c2c1 96.3, H-H in hydrogen, [H][H] 104.1

Nc1ccc2c(C=O)c[nH]c2c1 + chlorine, ClCl → O=Cc1c[nH]c2cc(Cl)ccc12 + NCl: ΔH 3.3 kcal/mol
  broken: C-N in Nc1ccc2c(C=O)c[nH]c2c1 103.7, Cl-Cl in chlorine, ClCl 57.8
  formed: C-Cl in O=Cc1c[nH]c2cc(Cl)ccc12 96.9, N-Cl in NCl 61.3